Proton affinities, calculated (gas phase, 298.15 K, machine-learned potential, ±2 kJ/mol)

**CCCB(O)O**

ion formed	atom	proton affinity (kJ/mol)
CCCB(O)[OH2+]	O	768.6

**COC(C)(Oc1c(Cl)ccc2c(C)ccc(C)c12)C(C)=O**

ion formed	atom	proton affinity (kJ/mol)
COC(C)(Oc1c(Cl)ccc2c(C)ccc(C)c12)C(C)=[OH+]	O	875.7
COC(C)([OH+]c1c(Cl)ccc2c(C)ccc(C)c12)C(C)=O	O	869.7
C[OH+]C(C)(Oc1c(Cl)ccc2c(C)ccc(C)c12)C(C)=O	O	866.7

**OCc1ccc(S)nn1**

ion formed	atom	proton affinity (kJ/mol)
OCc1ccc(S)n[nH+]1	N	940.7
OCc1ccc(S)[nH+]n1	N	920.2
OCc1ccc([SH2+])nn1	S	760.4

**CC(=O)OCNC(=O)c1ccccc1**

ion formed	atom	proton affinity (kJ/mol)
CC(=O)OCNC(=[OH+])c1ccccc1	O	923.3

**CCc1ncccc1N**

ion formed	atom	proton affinity (kJ/mol)
CCc1[nH+]cccc1N	N	975.9
CCc1ncccc1[NH3+]	N	867.3

**methylsulfonylcyclopentane, CS(=O)(=O)C1CCCC1**

ion formed	atom	proton affinity (kJ/mol)
CS(=O)(=[OH+])C1CCCC1	O	829.5

**C=CC(=O)OCS**

ion formed	atom	proton affinity (kJ/mol)
C=CC(=[OH+])OCS	O	817.6
C=CC(=O)OC[SH2+]	S	755.1
C=CC(=O)[OH+]CS	O	742.9

**CSc1cnc[nH]1**

ion formed	atom	proton affinity (kJ/mol)
CSc1c[nH+]c[nH]1	N	954.9
C[SH+]c1cnc[nH]1	S	809.6

**C#Cc1cocc1N**

ion formed	atom	proton affinity (kJ/mol)
C#Cc1cocc1[NH3+]	N	865.5

**N#Cc1cccc(Cc2ccccc2)n1**

ion formed	atom	proton affinity (kJ/mol)
N#Cc1cccc(Cc2ccccc2)[nH+]1	N	918.2
[NH+]#Cc1cccc(Cc2ccccc2)n1	N	813.5

**C=CC(OC(=O)CCC)C1CCC1**

ion formed	atom	proton affinity (kJ/mol)
C=CC(OC(=[OH+])CCC)C1CCC1	O	864.4
C=CC([OH+]C(=O)CCC)C1CCC1	O	792.3

**CN=C(CN)Cc1cccs1**

ion formed	atom	proton affinity (kJ/mol)
C[NH+]=C(CN)Cc1cccs1	N	1001.8
CN=C(C[NH3+])Cc1cccs1	N	967.6